**Heats of reaction, calculated (isolated molecules, 298.15 K, machine-learned potential, ±0.03 eV)**

reaction: type; heat of reaction (eV); ΔG (eV)
- CCCc1cccc(CN)c1 + ClCl ⇌ CCC(Cl)c1cccc(CN)c1 + Cl: chlorination of a saturated carbon; -1.328; -1.292
- CCCc1cccc(CN)c1 + O[N+](=O)[O-] ⇌ CCCc1ccc([N+](=O)[O-])c(CN)c1 + O: nitration of the aromatic ring with nitric acid; -1.289; -1.197
- CCCc1cccc(Cc2ccccc2)c1 + O[N+](=O)[O-] ⇌ CCCc1cccc(Cc2ccccc2)c1[N+](=O)[O-] + O: nitration of the aromatic ring with nitric acid; -1.227; -1.146
- CCCc1cccc(Cc2ccccc2)c1 + ClCl ⇌ CCC(Cl)c1cccc(Cc2ccccc2)c1 + Cl: chlorination of a saturated carbon; -1.326; -1.288
- CCCc1cccc(Cl)c1 + ClCl ⇌ CCC(Cl)c1cccc(Cl)c1 + Cl: chlorination of a saturated carbon; -1.297; -1.253
- CCCc1cccc(Cl)c1 + ClCl ⇌ CCCc1cc(Cl)cc(Cl)c1 + Cl: chlorination of the aromatic ring; -1.257; -1.234
- CCCc1cccc(N)c1 + C ⇌ CCC + Cc1cccc(N)c1: exchange of groups with methane; 0.126; 0.026
- CCCc1cccc(N)c1 + O[N+](=O)[O-] ⇌ CCCc1cccc(N)c1[N+](=O)[O-] + O: nitration of the aromatic ring with nitric acid; -1.286; -1.206
- CCCc1cccc(O)c1 + ClCl ⇌ CCCc1ccc(Cl)c(O)c1 + Cl: chlorination of the aromatic ring; -1.337; -1.309
- CCCc1cccc(O)c1 + O[N+](=O)[O-] ⇌ CCCc1cc(O)ccc1[N+](=O)[O-] + O: nitration of the aromatic ring with nitric acid; -1.268; -1.186
- CCCc1cccc(S)c1 + O[N+](=O)[O-] ⇌ CCCc1cccc(S)c1[N+](=O)[O-] + O: nitration of the aromatic ring with nitric acid; -1.158; -1.062
- CCCc1cccc(S)c1 + C ⇌ CC + CCc1cccc(S)c1: exchange of groups with methane; 0.128; 0.092